## Calculated conformers of O=C(c1nnno1)N(C(F)F)[C@]1(Cl)CSC[C@H]1C(F)F (isolated molecules, atoms numbered as in the SMILES, hydrogens last, ±0.004 eV)

conformer	shape	relative energy (eV)
1	O1-C2-C3-N4 156°; O1-C2-N8-C9 152°; C2-N8-C9-F10 -119°; C2-N8-C12-Cl13 75°; C16-C17-C18-F19 54°	0.000
2	O1-C2-C3-N4 49°; O1-C2-N8-C9 -160°; C2-N8-C9-F10 -95°; C2-N8-C12-Cl13 172°; C16-C17-C18-F19 -65°	0.042
3	O1-C2-C3-N4 -62°; O1-C2-N8-C9 163°; C2-N8-C9-F10 -122°; C2-N8-C12-Cl13 -44°; C16-C17-C18-F19 -160°	0.105
4	O1-C2-C3-N4 120°; O1-C2-N8-C9 -18°; C2-N8-C9-F10 99°; C2-N8-C12-Cl13 -144°; C16-C17-C18-F19 -58°	0.108
5	O1-C2-C3-N4 -130°; O1-C2-N8-C9 -170°; C2-N8-C9-F10 120°; C2-N8-C12-Cl13 176°; C16-C17-C18-F19 43°	0.165